Conformers, computed (isolated molecules, atoms numbered as in the SMILES, hydrogens last, machine-learned potential, ±0.4 kJ/mol)

N=C(CCc1ccccc1)C(F)F:

{"conformer": "1", "shape": "N1-C2-C3-C4 85°; C2-C3-C4-C5 -63°; C3-C4-C5-C6 100°; N1-C2-C11-F12 121°", "energy_above_the_lowest_kj_per_mol": 0.00}
{"conformer": "2", "shape": "N1-C2-C3-C4 79°; C2-C3-C4-C5 59°; C3-C4-C5-C6 -99°; N1-C2-C11-F12 121°", "energy_above_the_lowest_kj_per_mol": 0.08}
{"conformer": "3", "shape": "N1-C2-C3-C4 86°; C2-C3-C4-C5 -180°; C3-C4-C5-C6 95°; N1-C2-C11-F12 118°", "energy_above_the_lowest_kj_per_mol": 3.51}
{"conformer": "4", "shape": "N1-C2-C3-C4 1°; C2-C3-C4-C5 178°; C3-C4-C5-C6 81°; N1-C2-C11-F12 122°", "energy_above_the_lowest_kj_per_mol": 3.54}

CC(C)[C@@H]1CCC[C@](CO)(OC(=O)c2cccnc2)c2[nH]nnc21:

{"conformer": "1", "shape": "C1-C2-C4-C5 -71°; C7-C8-C9-O10 -179°; C8-C9-O10-H41 73°; C7-C8-O11-C12 56°; C8-O11-C12-O13 6°; hydrogen bond N21-H···O10 2.10 Å", "energy_above_the_lowest_kj_per_mol": 0.00}
{"conformer": "2", "shape": "C1-C2-C4-C5 -72°; C7-C8-C9-O10 -179°; C8-C9-O10-H41 73°; C7-C8-O11-C12 55°; C8-O11-C12-O13 7°; hydrogen bond N21-H···O10 2.11 Å", "energy_above_the_lowest_kj_per_mol": 0.08}
{"conformer": "3", "shape": "C1-C2-C4-C5 -72°; C7-C8-C9-O10 -179°; C8-C9-O10-H41 157°; C7-C8-O11-C12 60°; C8-O11-C12-O13 1°; hydrogen bond N21-H···O10 2.07 Å", "energy_above_the_lowest_kj_per_mol": 4.34}
{"conformer": "4", "shape": "C1-C2-C4-C5 64°; C7-C8-C9-O10 -32°; C8-C9-O10-H41 -60°; C7-C8-O11-C12 70°; C8-O11-C12-O13 7°; hydrogen bond O10-H···O13 1.86 Å", "energy_above_the_lowest_kj_per_mol": 6.34}
{"conformer": "5", "shape": "C1-C2-C4-C5 -64°; C7-C8-C9-O10 -61°; C8-C9-O10-H41 -163°; C7-C8-O11-C12 159°; C8-O11-C12-O13 20°; hydrogen bond N21-H···O13 1.94 Å", "energy_above_the_lowest_kj_per_mol": 12.90}

NC[C@@H]1CCC[C@@H]1OP(=O)(O)O:

{"conformer": "1", "shape": "H13-N1-C2-C3 175°; N1-C2-C3-C4 176°; C6-C7-O8-P9 114°; C7-O8-P9-O10 -63°; O8-P9-O11-H25 8°; hydrogen bond O11-H···N1 1.72 Å", "energy_above_the_lowest_kj_per_mol": 0.00}
{"conformer": "2", "shape": "H13-N1-C2-C3 -89°; N1-C2-C3-C4 176°; C6-C7-O8-P9 162°; C7-O8-P9-O10 -50°; O8-P9-O11-H25 101°; hydrogen bond O12-H···N1 1.71 Å", "energy_above_the_lowest_kj_per_mol": 8.62}
{"conformer": "3", "shape": "H13-N1-C2-C3 -59°; N1-C2-C3-C4 41°; C6-C7-O8-P9 153°; C7-O8-P9-O10 -8°; O8-P9-O11-H25 -72°; hydrogen bond O12-H···N1 1.71 Å", "energy_above_the_lowest_kj_per_mol": 10.05}
{"conformer": "4", "shape": "H13-N1-C2-C3 -163°; N1-C2-C3-C4 69°; C6-C7-O8-P9 132°; C7-O8-P9-O10 -175°; O8-P9-O11-H25 -111°; hydrogen bond O12-H···N1 1.68 Å", "energy_above_the_lowest_kj_per_mol": 11.10}

NC[C@@H]1CCC[C@H]1OP(=O)(O)O:

{"conformer": "1", "shape": "H13-N1-C2-C3 177°; N1-C2-C3-C4 -178°; C6-C7-O8-P9 -118°; C7-O8-P9-O10 -178°; O8-P9-O11-H25 108°; hydrogen bond O12-H···N1 1.71 Å", "energy_above_the_lowest_kj_per_mol": 0.00}
{"conformer": "2", "shape": "H13-N1-C2-C3 178°; N1-C2-C3-C4 -158°; C6-C7-O8-P9 -151°; C7-O8-P9-O10 18°; O8-P9-O11-H25 57°; hydrogen bond O11-H···N1 1.71 Å", "energy_above_the_lowest_kj_per_mol": 3.51}
{"conformer": "3", "shape": "H13-N1-C2-C3 -79°; N1-C2-C3-C4 176°; C6-C7-O8-P9 74°; C7-O8-P9-O10 -38°; O8-P9-O11-H25 -17°; hydrogen bond O11-H···N1 1.71 Å", "energy_above_the_lowest_kj_per_mol": 3.57}
{"conformer": "4", "shape": "H13-N1-C2-C3 -58°; N1-C2-C3-C4 74°; C6-C7-O8-P9 -119°; C7-O8-P9-O10 178°; O8-P9-O11-H25 6°; hydrogen bond O11-H···N1 1.71 Å", "energy_above_the_lowest_kj_per_mol": 9.50}
{"conformer": "5", "shape": "H13-N1-C2-C3 -153°; N1-C2-C3-C4 64°; C6-C7-O8-P9 -127°; C7-O8-P9-O10 -52°; O8-P9-O11-H25 -156°; hydrogen bond N1-H···O10 2.20 Å", "energy_above_the_lowest_kj_per_mol": 19.46}